Geometry, calculated (gas phase, Å, at the energy minimum):

**CP(C)c1cc(C#Cc2ccccc2)co1, C14H13OP**

Rotational constants (GHz): 2.000, 0.136, 0.131

29
CP(C)c1cc(C#Cc2ccccc2)co1 C14H13OP
O 0.3235 -0.4364 2.8561
H -2.5438 -0.7356 -6.8064
C -1.2834 -0.4411 -3.1548
C -0.8176 -0.3323 -1.8099
C 1.0595 1.7413 4.9831
H 1.5872 2.0917 5.8698
H 0.4416 0.8842 5.2479
H -3.4669 -2.2168 -5.0517
C -2.2619 -1.3834 -3.4920
C -0.3531 -0.8202 1.7518
H 2.2380 -0.8955 4.7591
H -1.0883 -1.5937 1.8790
H 0.4216 2.5474 4.6252
C 0.0560 -0.1150 0.6589
H 1.6304 1.4938 0.5628
H -0.8139 0.9351 -6.2214
C 1.0727 0.7786 1.1411
C 3.0106 -0.1915 4.4527
H -0.0108 1.1213 -3.8906
C -1.2199 0.2857 -5.4589
C -0.7657 0.3939 -4.1520
C -2.1926 -0.6533 -5.7879
C 1.2041 0.5520 2.4747
C -0.4239 -0.2416 -0.6683
P 2.2960 1.3203 3.6903
H 3.5960 0.1011 5.3239
H -2.6614 -2.0278 -2.7223
H 3.6770 -0.6760 3.7412
C -2.7112 -1.4859 -4.8013

**C=C(C)COC(=O)/C=C/COC, C9H14O3**

Rotational constants (GHz): 2.003, 0.315, 0.285

26
C=C(C)COC(=O)/C=C/COC C9H14O3
C -1.2342 2.3072 2.4580
C 0.9231 -0.3296 0.6885
H -0.7241 3.2364 2.7486
H 1.7648 -2.6136 -0.1404
C -3.0719 3.5093 1.7005
H 0.0243 -3.7321 -1.8003
C 0.2062 -2.9070 -2.4913
O -2.1000 2.5405 1.3793
H 2.8322 -1.3706 -0.8006
H 3.4684 -1.8082 -3.0010
C 2.5025 -2.2513 -3.2006
H -2.6053 4.4635 1.9624
H -0.5714 -2.1646 -2.3151
H -3.6941 3.1801 2.5380
H 2.3284 -2.6453 -4.1922
H -0.8168 0.8985 0.1173
C 1.5615 -2.3137 -2.2580
C 1.8408 -1.8126 -0.8776
H -3.6955 3.6446 0.8223
C -0.2175 1.2811 2.1056
O 0.8500 -0.8161 -0.5634
H -1.7992 1.9710 3.3385
C -0.1324 0.6772 0.9213
H 0.4988 1.0209 2.8764
H 0.1116 -3.2791 -3.5088
O 1.7498 -0.6865 1.4926